Reaction thermochemistry, computed (isolated molecules, 298.15 K, ±2 kJ/mol)

reaction	reaction enthalpy (kJ/mol)
C1Cc2nn[nH]c2C1 + ClCl -> ClC1CCc2nn[nH]c21 + Cl	-123
C1Cc2nn[nH]c2C1 + ClCl -> ClC1Cc2nn[nH]c2C1 + Cl	-124
CC(CS)S(C)(=O)=O + C -> CC + CS(=O)(=O)CCS	20
CC(CS)S(C)(=O)=O + ClCl -> CC(C(S)Cl)S(C)(=O)=O + Cl	-111
CC(CS)S(C)(=O)=O + C -> CC(C)S(C)(=O)=O + CS	11
CC(CS)S(C)(=O)=O + ClCl -> CS(=O)(=O)C(CS)CCl + Cl	-113
SC1CO1 + ClCl -> SC1OC1Cl + Cl	-128
SC1CO1 + O -> OCC(O)S	-108
SC1CO1 + ClCl -> SC1(Cl)CO1 + Cl	-121
NCNS(=O)(=O)CCl + ClCl -> NCNS(=O)(=O)C(Cl)Cl + Cl	-97
NCNS(=O)(=O)CCl + ClCl -> NC(Cl)NS(=O)(=O)CCl + Cl	-131
NCNS(=O)(=O)CCl + O -> NCNS(=O)(=O)CO + Cl	6
C=CCC1CC1 + Cl -> ClCCCC1CC1	-64
C=CCC1CC1 + [H][H] -> C=CCC(C)C	-159
C=CCC1CC1 + C=CC=C -> C1=CCC(CC2CC2)CC1	-165
C=CCC1CC1 + O -> CC(O)CC1CC1	-55
C=CC(C#N)SC#N + BrBr -> N#CSC(C#N)C(Br)CBr	-110
C=CC(C#N)SC#N + C=CC=C -> N#CSC(C#N)C1CC=CCC1	-176
C=CC(C#N)SC#N + ClCl -> C=CC(Cl)(C#N)SC#N + Cl	-93
C=CC(C#N)SC#N + O -> CC(O)C(C#N)SC#N	-58
COC(C)(C)C[N+](=O)[O-] + ClCl -> CC(C)(C[N+](=O)[O-])OCCl + Cl	-130
COC(C)(C)C[N+](=O)[O-] + 3 [H][H] -> COC(C)(C)CN + 2 O	-436
COC(C)(C)C[N+](=O)[O-] + ClCl -> COC(C)(C)C(Cl)[N+](=O)[O-] + Cl	-102
COC(C)(C)C[N+](=O)[O-] + C -> CC[N+](=O)[O-] + COC(C)C	16
C=CC(C)CCO + C=CC=C -> CC(CCO)C1CC=CCC1	-155
C=CC(C)CCO + Cl -> CC(Cl)C(C)CCO	-70
C=CC(C)CCO + BrBr -> CC(CCO)C(Br)CBr	-118
C=CC(C)CCO + ClCl -> C=CC(CCl)CCO + Cl	-117